Computed positions (Å) and forces (meV/Å, ±9), distorted molecules. Atoms in the order of the SMILES, hydrogens last

# C#C[C@@H]1CC[C@@H](C(C)C)CC1

Energy above the relaxed shape: 1851 meV

29
positions, forces
C 3.927 -0.108 2.977 -7696 -1860 -7843
C 3.031 -0.301 2.133 1839 -360 2336
C 1.887 -0.643 1.220 3294 2588 122
C 2.020 0.420 0.066 -2516 -1605 -852
C 0.817 0.120 -0.969 1546 1283 1480
C -0.534 0.166 -0.309 -300 1246 -1043
C -1.744 -0.120 -1.368 5761 871 1420
C -1.584 0.838 -2.510 -1011 783 -752
C -2.944 -0.023 -0.653 -5459 -180 -259
C -0.486 -0.742 0.871 -2892 -1748 1236
C 0.589 -0.496 1.923 -528 937 -2527
H 4.543 0.064 3.654 5203 1457 5456
H 2.078 -1.623 0.810 -253 -401 -67
H 1.835 1.434 0.469 550 -498 -197
H 2.954 0.293 -0.492 -54 365 457
H 0.961 -0.805 -1.465 289 -1222 -328
H 0.941 0.868 -1.708 -173 804 -899
H -0.697 1.223 0.058 44 -823 -288
H -1.555 -1.093 -1.716 66 -1552 -541
H -2.473 0.652 -3.184 944 669 442
H -0.662 0.692 -3.101 -528 -13 379
H -1.584 1.892 -2.106 -175 -912 -657
H -3.753 -0.108 -1.451 322 35 1064
H -3.138 0.936 -0.200 236 459 256
H -3.195 -0.794 0.082 473 55 -167
H -1.442 -0.631 1.456 526 -189 -653
H -0.533 -1.830 0.506 473 1272 538
H 0.493 -1.204 2.668 -212 -1272 1773
H 0.453 0.519 2.310 229 -190 115

# O=C(CCC(=O)C1CC1)c1ccncc1

Energy above the relaxed shape: 7324 meV

28
positions, forces
O -1.009 0.628 -1.186 3284 1616 1806
C -0.009 1.116 -0.540 -2879 -4625 -2800
C 1.261 0.256 -0.410 -9 3311 -7304
C 1.218 -1.104 -1.040 3637 10862 -5726
C 0.495 -1.791 -0.314 -12420 -14881 13622
O -0.056 -1.838 0.960 3334 3822 -4299
C 0.103 -3.162 -0.749 -2714 -1051 2009
C -1.403 -3.784 -0.308 3548 -2905 -5086
C -0.249 -4.406 0.183 6076 -2189 2001
C -0.132 2.392 0.078 -870 -1820 -329
C -1.306 3.035 0.152 -4418 1335 -1442
C -1.457 4.226 0.757 -1373 3819 3020
N -0.454 4.818 1.579 -3333 295 -2426
C 0.635 4.177 1.482 3216 -933 1119
C 0.774 2.895 0.846 6647 2577 2648
H 2.060 0.811 -0.994 -748 -97 668
H 1.603 0.190 0.469 2193 -195 6944
H 0.710 -0.891 -1.959 -441 -514 -983
H 2.113 -1.502 -1.278 3069 -1275 -573
H 0.326 -3.433 -1.687 788 -1116 -3403
H -1.934 -4.365 -1.034 -161 186 -693
H -1.939 -3.219 0.233 -3460 4180 4000
H 0.283 -5.487 -0.150 -2132 2936 276
H 0.152 -4.270 1.248 -1136 209 -1543
H -2.203 2.650 -0.299 30 -289 -488
H -2.435 4.920 0.800 2107 -2279 -398
H 1.503 4.705 1.980 -738 -1242 -476
H 1.805 2.466 0.932 -1095 262 -143

# FC/C=C/[C@H]1C[C@@H]1c1ccco1

Energy above the relaxed shape: 1890 meV

23
positions, forces
F 3.264 -2.378 -3.103 994 -899 -822
C 3.018 -1.080 -2.829 -4735 -628 2697
C 1.618 -1.145 -2.006 3806 1969 1206
C 1.520 -0.694 -0.707 4257 -1058 -4726
C 0.382 -0.718 0.023 -3655 248 3108
C 0.434 -0.866 1.573 -78 -3027 263
C 0.101 0.390 0.977 229 3780 804
C -1.256 0.968 1.152 328 -1831 -312
C -2.310 0.547 1.897 -1221 5190 -2926
C -3.410 1.523 1.672 3417 331 -3669
C -2.916 2.341 0.600 783 -2786 2568
O -1.554 1.947 0.304 -2793 1815 262
H 2.789 -0.502 -3.674 295 500 -1510
H 3.723 -0.649 -2.201 1685 599 830
H 0.888 -1.496 -2.655 -1772 -646 -419
H 2.464 -0.352 -0.252 -541 -52 -104
H -0.522 -1.041 -0.426 -501 -623 -456
H -0.406 -1.514 1.976 1344 967 -340
H 1.458 -1.077 1.931 -926 295 50
H 0.855 1.219 1.047 -525 -1013 -215
H -2.310 -0.112 2.613 150 -3604 3563
H -4.415 1.455 1.983 -708 169 474
H -3.355 3.132 0.039 166 302 -326

# CC(=O)N[C@H]1O[C@H]1P(C)C

Energy above the relaxed shape: 301 meV

22
positions, forces
C -2.016 0.087 -3.261 -2019 -746 531
C -1.830 -0.879 -2.099 363 -574 -114
O -2.436 -1.928 -2.010 -349 116 -76
N -0.889 -0.524 -1.168 1320 3316 -1127
C -0.543 -1.287 -0.048 -1321 -1117 -873
O 0.805 -1.763 -0.018 -256 -332 287
C 0.340 -0.824 0.980 836 998 34
P 1.154 0.824 0.838 -126 -214 -221
C 0.361 1.616 2.262 -1047 -522 839
C 2.758 0.366 1.576 724 528 -605
H -2.035 -0.487 -4.187 -44 40 156
H -1.276 0.830 -3.315 950 987 -13
H -3.027 0.572 -3.129 1070 -466 -215
H -0.305 0.353 -1.401 -1261 -2122 829
H -1.362 -2.003 0.155 837 247 7
H 0.227 -1.232 1.967 -3 -219 450
H 0.811 2.559 2.484 463 668 42
H 0.452 0.990 3.171 -61 230 -370
H -0.716 1.823 2.105 553 -247 -127
H 3.401 1.257 1.679 -380 -227 32
H 2.679 -0.117 2.533 -120 -251 427
H 3.284 -0.284 0.873 -130 -95 108